# Conformers, computed (gas phase, atoms numbered as in the SMILES, hydrogens last, ±0.1 kcal/mol)

## FC(F)[C@H]1O[C@H]1c1ccccc1

conformer	shape	energy above the lowest (kcal/mol)
1	F1-C2-C4-O5 -164°; O5-C6-C7-C8 -5°	0.00
2	F1-C2-C4-O5 -166°; O5-C6-C7-C8 170°	3.45

## c1ccc(-c2cscc2-c2ccccc2)cc1

conformer	shape	energy above the lowest (kcal/mol)
1	C3-C4-C5-C6 47°; C8-C9-C10-C11 47°	0.00
2	C3-C4-C5-C6 -89°; C8-C9-C10-C11 178°	4.07

## C[C@H]1[C@H](C[C@@H](O)NO)O[C@H]1[Si](C)(C)CNC(=O)NC1CCC1

conformer	shape	energy above the lowest (kcal/mol)
1	C2-C3-C4-C5 69°; C3-C4-C5-O6 -68°; C4-C5-O6-H31 180°; C4-C5-N7-O8 -178°; C5-N7-O8-H33 -124°; hydrogen bond N15-H···O9 2.06 Å	0.00
2	C2-C3-C4-C5 -162°; C3-C4-C5-O6 67°; C4-C5-O6-H31 -38°; C4-C5-N7-O8 -177°; C5-N7-O8-H33 46°; hydrogen bond O6-H···O9 1.87 Å; hydrogen bond O8-H···O6 2.13 Å	0.25
3	C2-C3-C4-C5 -162°; C3-C4-C5-O6 68°; C4-C5-O6-H31 -39°; C4-C5-N7-O8 -177°; C5-N7-O8-H33 46°; hydrogen bond O6-H···O9 1.87 Å; hydrogen bond O8-H···O6 2.12 Å	1.19
4	C2-C3-C4-C5 87°; C3-C4-C5-O6 176°; C4-C5-O6-H31 65°; C4-C5-N7-O8 -69°; C5-N7-O8-H33 124°; hydrogen bond N15-H···O9 2.11 Å	2.20
5	C2-C3-C4-C5 66°; C3-C4-C5-O6 56°; C4-C5-O6-H31 175°; C4-C5-N7-O8 -175°; C5-N7-O8-H33 -123°	2.44

## C[C@H]1[C@@H](C[C@H](O)NO)O[C@H]1[Si](C)(C)CNC(=O)NC1CCC1

conformer	shape	energy above the lowest (kcal/mol)
1	C2-C3-C4-C5 167°; C3-C4-C5-O6 -59°; C4-C5-O6-H31 24°; C4-C5-N7-O8 65°; C5-N7-O8-H33 -121°; hydrogen bond O6-H···O9 1.81 Å; hydrogen bond N18-H···O8 2.08 Å	0.00
2	C2-C3-C4-C5 169°; C3-C4-C5-O6 -165°; C4-C5-O6-H31 -177°; C4-C5-N7-O8 177°; C5-N7-O8-H33 121°	3.95
3	C2-C3-C4-C5 -170°; C3-C4-C5-O6 80°; C4-C5-O6-H31 -74°; C4-C5-N7-O8 -61°; C5-N7-O8-H33 105°; hydrogen bond O8-H···O9 1.96 Å	5.91
4	C2-C3-C4-C5 -179°; C3-C4-C5-O6 64°; C4-C5-O6-H31 -89°; C4-C5-N7-O8 82°; C5-N7-O8-H33 -95°; hydrogen bond O6-H···O8 2.08 Å; hydrogen bond O8-H···O9 1.84 Å	6.04
5	C2-C3-C4-C5 -178°; C3-C4-C5-O6 64°; C4-C5-O6-H31 -90°; C4-C5-N7-O8 82°; C5-N7-O8-H33 -96°; hydrogen bond O6-H···O8 2.07 Å; hydrogen bond O8-H···O9 1.87 Å	6.95

## C[C@H]1[C@@H](C[C@H](O)NO)O[C@@H]1[Si](C)(C)CNC(=O)NC1CCC1

conformer	shape	energy above the lowest (kcal/mol)
1	C2-C3-C4-C5 -79°; C3-C4-C5-O6 -62°; C4-C5-O6-H31 -175°; C4-C5-N7-O8 174°; C5-N7-O8-H33 123°	0.00
2	C2-C3-C4-C5 -88°; C3-C4-C5-O6 -163°; C4-C5-O6-H31 -69°; C4-C5-N7-O8 73°; C5-N7-O8-H33 -115°	0.42
3	C2-C3-C4-C5 152°; C3-C4-C5-O6 33°; C4-C5-O6-H31 -58°; C4-C5-N7-O8 179°; C5-N7-O8-H33 -42°; hydrogen bond O6-H···O9 2.10 Å; hydrogen bond O8-H···O6 2.17 Å	1.22
4	C2-C3-C4-C5 71°; C3-C4-C5-O6 -161°; C4-C5-O6-H31 -174°; C4-C5-N7-O8 -172°; C5-N7-O8-H33 -131°; hydrogen bond N7-H···O9 2.11 Å	1.65
5	C2-C3-C4-C5 -88°; C3-C4-C5-O6 -162°; C4-C5-O6-H31 -69°; C4-C5-N7-O8 74°; C5-N7-O8-H33 -117°	1.73

## C[C@H]1[C@@H](C[C@@H](O)NO)O[C@H]1[Si](C)(C)CNC(=O)NC1CCC1

conformer	shape	energy above the lowest (kcal/mol)
1	C2-C3-C4-C5 171°; C3-C4-C5-O6 65°; C4-C5-O6-H31 177°; C4-C5-N7-O8 -176°; C5-N7-O8-H33 -118°; hydrogen bond N18-H···O9 1.86 Å	0.00
2	C2-C3-C4-C5 -91°; C3-C4-C5-O6 -64°; C4-C5-O6-H31 177°; C4-C5-N7-O8 -176°; C5-N7-O8-H33 -122°; hydrogen bond N15-H···O9 2.05 Å	0.71
3	C2-C3-C4-C5 81°; C3-C4-C5-O6 70°; C4-C5-O6-H31 -61°; C4-C5-N7-O8 -176°; C5-N7-O8-H33 45°; hydrogen bond O6-H···O9 1.91 Å; hydrogen bond O8-H···O6 2.11 Å	1.43
4	C2-C3-C4-C5 172°; C3-C4-C5-O6 65°; C4-C5-O6-H31 179°; C4-C5-N7-O8 -175°; C5-N7-O8-H33 -121°	2.61
5	C2-C3-C4-C5 -89°; C3-C4-C5-O6 56°; C4-C5-O6-H31 176°; C4-C5-N7-O8 -175°; C5-N7-O8-H33 -123°	4.17